Deprotonation enthalpies (computed, isolated molecules, 298.15 K, machine-learned potential, ±2 kJ/mol)

O=CC1CCC(Br)C1

ion formed: atom, deprotonation enthalpy (kJ/mol)
O=C[C-]1CCC(Br)C1: C, 1493

NC(=O)CC(=O)Nc1cccc(CO)c1

NC(=O)CC(=O)[N-]c1cccc(CO)c1: N, 1404
NC(=O)[CH-]C(=O)Nc1cccc(CO)c1: C, 1413
[NH-]C(=O)CC(=O)Nc1cccc(CO)c1: N, 1423
NC(=O)CC(=O)Nc1cccc(C[O-])c1: O, 1514

COC(=O)COC(=O)C(O)O

COC(=O)COC(=O)C([O-])O: O, 1479
COC(=O)[CH-]OC(=O)C(O)O: C, 1481
COC(=O)COC(=O)[C-](O)O: C, 1549